# Calculated heats of reaction (gas phase, 298.15 K, ±0.8 kcal/mol)

reaction,type,ΔH (kcal/mol)
O=[N+]([O-])CSCCc1ccccc1 + chlorine (ClCl) → O=[N+]([O-])CSCCc1cccc(Cl)c1 + hydrogen chloride (Cl),chlorination of the aromatic ring,-29.3